**Computed electron affinities of radicals (gas phase, 298.15 K, ±2 kJ/mol)**

| radical | anion | electron affinity (kJ/mol) |
| --- | --- | --- |
| C#CC1[CH]C(=O)N(C(C)C)CC1 | C#CC1[CH-]C(=O)N(C(C)C)CC1 | 157.9 |
| C#CC1[CH]C(=O)N(C(C)(C)C)CC1 | C#CC1[CH-]C(=O)N(C(C)(C)C)CC1 | 159.9 |
| C#CC1[CH]C(=O)N(C#C)CC1 | C#CC1[CH-]C(=O)N(C#C)CC1 | 195.8 |
| C#CC1CCN(C([CH2])=O)C(=O)C1 | C#CC1CCN(C([CH2-])=O)C(=O)C1 | 196.4 |
| C#CC1[CH]C(=O)N(Br)CC1 | C#CC1[CH-]C(=O)N(Br)CC1 | 201.3 |
| C#CC1[CH]C(=O)N(C(C)=O)CC1 | C#CC1[CH-]C(=O)N(C(C)=O)CC1 | 219.0 |
| C#CC1[CH]C(=O)N(C#N)CC1 | C#CC1[CH-]C(=O)N(C#N)CC1 | 237.0 |
| [C]#CN1CCC(C#C)CC1=O | [C-]#CN1CCC(C#C)CC1=O | 273.0 |
| [C]#CC1CCN(C(C)C)C(=O)C1 | [C-]#CC1CCN(C(C)C)C(=O)C1 | 309.9 |
| [C]#CC1CCN(C(C)(C)C)C(=O)C1 | [C-]#CC1CCN(C(C)(C)C)C(=O)C1 | 313.6 |
| [C]#CC1CCN(C#C)C(=O)C1 | [C-]#CC1CCN(C#C)C(=O)C1 | 323.9 |
| [C]#CC1CCN(C(C)=O)C(=O)C1 | [C-]#CC1CCN(C(C)=O)C(=O)C1 | 325.8 |
| [C]#CC1CCN(Br)C(=O)C1 | [C-]#CC1CCN(Br)C(=O)C1 | 326.6 |
| [C]#CC1CCN(C#N)C(=O)C1 | [C-]#CC1CCN(C#N)C(=O)C1 | 349.7 |